Computed isomers (isolated molecules, 298.15 K):

C4H8N2O2 (±0.008 eV):

| isomer | enthalpy above the lowest of these (eV) |
| --- | --- |
| NC(=O)C/N=C/CO | 0.000 |
| NC(=O)C/N=C\CO | 0.216 |

C8H13NO2 (±0.009 eV):

| isomer | enthalpy above the lowest of these (eV) |
| --- | --- |
| C=C[C@@H](CC(=O)O)N/C=C\C | 0.000 |
| C=C[C@@H](CC(=O)O)N/C=C/C | 0.006 |

C11H10N2 (±0.02 eV):

| isomer | enthalpy above the lowest of these (eV) |
| --- | --- |
| c1ccc2c3c(ncc2c1)CCN3 | 0.000 |
| C(=C\c1c[nH]cn1)/c1ccccc1 | 0.428 |
| c1ccc2c3c(nnc2c1)CCC3 | 0.767 |
| c1cc2c3c(ccc2nn1)CCC3 | 0.813 |
| C(=C\c1cc[nH]n1)/c1ccccc1 | 0.927 |

C8H13NO3 (±0.02 eV):

| isomer | enthalpy above the lowest of these (eV) |
| --- | --- |
| CC(C)[C@@H]1CC(=O)N(C(=O)O)C1 | 0.000 |
| CC(C)N1C[C@@H](C(=O)O)CC1=O | 0.428 |
| CCN1CC[C@@H](C(=O)O)CC1=O | 0.509 |
| CC[C@@H]1C[C@H](NC(C)=O)C(=O)O1 | 0.590 |
| CC[C@@H]1C[C@@H](NC(C)=O)OC1=O | 0.601 |
| CCN1C[C@@H](OC(C)=O)CC1=O | 0.734 |
| CC[C@@H]1CC(=O)N(C(=O)OC)C1 | 0.800 |
| COC(=O)N1CC[C@@H](C)CC1=O | 0.891 |
| CCN1C[C@@H](C(=O)OC)CC1=O | 0.947 |
| CC(=O)[C@@H]1C[C@@H](N(C)C)OC1=O | 1.558 |
| CC[C@@H]1CC(=O)N(OC(C)=O)C1 | 2.334 |
| CON1CC[C@@H](C(C)=O)CC1=O | 3.091 |